# Calculated bonds broken and formed (gas phase, 298.15 K, bond dissociation enthalpies in kcal/mol, ±0.4 kcal/mol)

O=C(CCO)C1CO1 + hydrogen ([H][H]) → O=CCCO + ethylene oxide (C1CO1): ΔH -0.0 kcal/mol
  broken: C-C in O=C(CCO)C1CO1 89.8, H-H in hydrogen ([H][H]) 104.1
  formed: C-H in O=CCCO 90.0, C-H in ethylene oxide (C1CO1) 103.9

ethylene oxide (C1CO1) + methane (C) → methyloxirane (CC1CO1) + hydrogen ([H][H]): ΔH 7.8 kcal/mol
  broken: C-H in ethylene oxide (C1CO1) 103.9, C-H in methane (C) 104.7
  formed: C-C in methyloxirane (CC1CO1) 96.7, H-H in hydrogen ([H][H]) 104.1